**Acidities, calculated (isolated molecules, 298.15 K, from a machine-learned potential, ±1.8 kJ/mol)**

**C=C(N)C=CO**

ion formed,atom,deprotonation enthalpy (kJ/mol)
C=C(N)C=C[O-],O,1441

**COOCCC(C)=O**

ion formed,atom,deprotonation enthalpy (kJ/mol)
COOC[CH-]C(C)=O,C,1508
[CH2-]C(=O)CCOOC,C,1521

**OOC=CCl**

ion formed,atom,deprotonation enthalpy (kJ/mol)
[O-]OC=CCl,O,1469

**COCCCCC#N**

ion formed,atom,deprotonation enthalpy (kJ/mol)
COCCC[CH-]C#N,C,1559